## Calculated proton affinities (gas phase, 298.15 K, ±0.5 kcal/mol)

### CCNC(=O)C(N)SC

ion formed,atom,proton affinity (kcal/mol)
CCNC(=O)C([NH3+])SC,N,222.3
CCNC(=[OH+])C(N)SC,O,222.3

### CNC(=O)C(N)B(O)O

ion formed,atom,proton affinity (kcal/mol)
CNC(=O)C([NH3+])B(O)O,N,223.3
CNC(=[OH+])C(N)B(O)O,O,219.1

### CNC(=O)C(N)C(=O)O

ion formed,atom,proton affinity (kcal/mol)
CNC(=O)C([NH3+])C(=O)O,N,216.5
CNC(=[OH+])C(N)C(=O)O,O,214.6

### CNC(=O)C(N)C(C)C

ion formed,atom,proton affinity (kcal/mol)
CNC(=O)C([NH3+])C(C)C,N,225.5
CNC(=[OH+])C(N)C(C)C,O,223.8

### CNC(=O)C(N)C(F)F

ion formed,atom,proton affinity (kcal/mol)
CNC(=[OH+])C(N)C(F)F,O,214.4
CNC(=O)C([NH3+])C(F)F,N,212.3

### CNC(=O)C(N)C(N)=O

ion formed,atom,proton affinity (kcal/mol)
CNC(=[OH+])C(N)C(N)=O,O,219.0
CNC(=O)C(N)C(N)=[OH+],O,217.7
CNC(=O)C([NH3+])C(N)=O,N,217.4

### CNC(=O)C(N)C1CO1

ion formed,atom,proton affinity (kcal/mol)
CNC(=[OH+])C(N)C1CO1,O,222.4
CNC(=O)C([NH3+])C1CO1,N,222.0

### CNC(=O)C(N)C=O

ion formed,atom,proton affinity (kcal/mol)
CNC(=O)C([NH3+])C=O,N,216.2
CNC(=[OH+])C(N)C=O,O,214.5

### CNC(=O)C(N)CCO

ion formed,atom,proton affinity (kcal/mol)
CNC(=O)C([NH3+])CCO,N,229.9
CNC(=[OH+])C(N)CCO,O,228.7

### CNC(=O)C(N)CN

ion formed,atom,proton affinity (kcal/mol)
CNC(=O)C(N)C[NH3+],N,230.6
CNC(=[OH+])C(N)CN,O,230.6
CNC(=O)C([NH3+])CN,N,227.7

### CNC(=O)C(N)COC

ion formed,atom,proton affinity (kcal/mol)
CNC(=[OH+])C(N)COC,O,226.7
CNC(=O)C([NH3+])COC,N,226.0

### CNC(=O)C(N)N(C)C

ion formed,atom,proton affinity (kcal/mol)
CNC(=O)C(N)[NH+](C)C,N,232.3
CNC(=O)C([NH3+])N(C)C,N,225.4
CNC(=[OH+])C(N)N(C)C,O,225.0